**Calculated conformers of C#C[C@@]12CC[C@@H]1NCN2 (gas phase, atoms numbered as in the SMILES, hydrogens last, ±0.1 kcal/mol)**

conformer: shape; relative energy (kcal/mol)
1: differs in other angles; 0.00
2: differs in other angles; 3.61
3: differs in other angles; 4.17
4: differs in other angles; 4.64